Proton affinities (calculated, gas phase, 298.15 K, ±2 kJ/mol)

O=CC1CN1Cc1ccccc1:

| ion formed | atom | proton affinity (kJ/mol) |
| --- | --- | --- |
| O=CC1C[NH+]1Cc1ccccc1 | N | 937.5 |

C#CCC=CP(=O)(O)O:

| ion formed | atom | proton affinity (kJ/mol) |
| --- | --- | --- |
| C#CCC=CP(O)(O)=[OH+] | O | 869.9 |
| C#CCC=CP(=O)(O)[OH2+] | O | 754.7 |

C=CCNCBr:

| ion formed | atom | proton affinity (kJ/mol) |
| --- | --- | --- |
| C=CC[NH2+]CBr | N | 879.3 |

NCc1ccccc1CN:

| ion formed | atom | proton affinity (kJ/mol) |
| --- | --- | --- |
| NCc1ccccc1C[NH3+] | N | 995.6 |